Distorted molecules, calculated positions (bohr) and forces (hartree/bohr, ±0.00018). Atoms in the order of the SMILES, hydrogens last

# C=Cc1ccc(C2CCC2)cc1

Energy above the relaxed shape: 0.0202 hartree

26
positions, forces
C 8.810 -1.431 -0.048 0.0001 0.0010 0.0005
C 7.281 0.397 0.793 0.0008 -0.0009 -0.0004
C 4.512 0.445 0.629 0.0036 -0.0036 -0.0018
C 3.101 -1.475 -0.521 0.0325 -0.0564 -0.0288
C 0.491 -1.342 -0.629 0.0013 -0.0044 -0.0027
C -0.825 0.708 0.403 0.0012 0.0003 0.0004
C -3.642 0.862 0.254 -0.0008 -0.0004 -0.0002
C -5.296 -1.421 1.054 0.0004 -0.0002 0.0003
C -7.144 -0.731 -1.094 0.0000 0.0002 -0.0001
C -4.965 0.736 -2.359 -0.0001 0.0006 -0.0003
C 0.579 2.614 1.547 0.0000 0.0011 0.0005
C 3.202 2.488 1.656 -0.0013 -0.0005 -0.0001
H 8.103 -3.113 -0.962 0.0002 -0.0001 0.0000
H 10.832 -1.273 0.168 0.0002 0.0002 0.0001
H 8.123 2.031 1.697 0.0000 0.0002 0.0002
H 4.241 -3.406 -1.509 -0.0382 0.0637 0.0325
H -0.545 -2.855 -1.538 -0.0001 0.0003 0.0002
H -4.290 2.545 1.255 0.0002 0.0000 0.0000
H -4.326 -3.194 0.658 -0.0001 0.0001 0.0000
H -5.996 -1.456 2.987 0.0001 0.0001 -0.0002
H -8.013 -2.264 -2.150 -0.0001 -0.0001 0.0001
H -8.613 0.547 -0.429 -0.0001 0.0000 0.0000
H -3.902 -0.470 -3.645 0.0001 -0.0001 0.0000
H -5.386 2.518 -3.298 0.0001 -0.0005 0.0002
H -0.390 4.224 2.359 0.0001 -0.0003 -0.0001
H 4.253 3.997 2.555 0.0001 -0.0005 -0.0002

# O=[N+]([O-])[C@H]1CC[C@H](S)CC1

Energy above the relaxed shape: 0.0100 hartree

21
positions, forces
O 3.592 -2.335 5.374 -0.0001 0.0207 -0.0439
N 3.722 -1.302 3.208 -0.0203 -0.0230 0.0442
O 5.662 -0.682 2.194 0.0112 0.0041 -0.0080
C 1.235 -0.807 1.818 -0.0144 -0.0005 0.0491
C 0.956 2.027 1.433 0.0138 -0.0003 -0.0183
C -1.530 2.541 0.022 0.0151 -0.0120 0.0090
C -1.607 1.058 -2.425 -0.0186 -0.0165 0.0101
S -4.473 1.708 -4.123 -0.0078 0.0027 -0.0090
C -1.255 -1.794 -2.019 -0.0146 0.0095 0.0269
C 1.176 -2.264 -0.580 0.0201 -0.0177 -0.0167
H -0.245 -1.479 3.234 0.0195 0.0060 -0.0201
H 1.001 3.063 3.205 0.0014 -0.0017 0.0024
H 2.634 2.619 0.263 -0.0173 -0.0009 0.0103
H -3.128 2.024 1.216 -0.0012 -0.0010 0.0003
H -1.651 4.522 -0.347 -0.0038 0.0131 -0.0042
H -0.120 1.689 -3.611 0.0144 0.0091 -0.0152
H -6.089 0.718 -2.437 0.0033 0.0004 0.0000
H -2.906 -2.519 -0.917 0.0113 0.0056 -0.0046
H -1.287 -2.829 -3.742 0.0018 -0.0043 -0.0169
H 2.843 -1.675 -1.723 -0.0109 -0.0020 0.0044
H 1.451 -4.305 -0.223 -0.0031 0.0086 0.0006

# C#CC/N=C/c1ccc([N+](=O)[O-])cc1

Energy above the relaxed shape: 0.4073 hartree

22
positions, forces
C 6.954 3.306 -5.867 0.0587 -0.0183 -0.0271
C 5.475 4.193 -4.411 0.0053 -0.0160 -0.0213
C 3.418 5.054 -3.043 -0.1326 -0.0333 -0.1566
N 1.119 2.879 -2.718 0.0943 0.0572 0.1002
C 1.386 2.601 -0.162 -0.0802 -0.0646 -0.0620
C -0.497 0.377 0.695 0.0504 0.0198 0.0149
C -0.344 0.072 3.410 -0.3702 -0.3289 -0.3424
C -2.094 -2.288 4.470 0.0403 0.0895 -0.1733
C -3.484 -3.593 2.412 0.1071 0.0754 0.1524
N -4.682 -5.611 3.329 -0.1895 -0.1188 -0.0110
O -6.260 -6.868 1.613 0.0714 0.0364 0.0380
O -5.353 -6.038 5.578 0.0514 0.0225 -0.0267
C -3.074 -3.178 0.007 -0.0113 0.0190 -0.1285
C -1.737 -1.328 -1.350 -0.0109 -0.0835 0.4450
H 8.692 2.663 -6.861 -0.0305 0.0083 0.0126
H 2.346 6.589 -4.162 0.0201 -0.0206 0.0159
H 3.982 5.759 -1.535 0.0380 0.0595 0.1487
H 2.543 3.537 1.374 -0.0098 -0.0072 -0.0268
H 0.548 0.766 4.400 0.2850 0.2330 0.3103
H -2.062 -2.601 6.298 -0.0068 -0.0239 0.0857
H -4.350 -4.370 -0.956 -0.0050 -0.0171 -0.0261
H -1.566 -0.687 -2.796 0.0250 0.1119 -0.3220

# CO/C=N/Cc1ccco1

Energy above the relaxed shape: 0.2931 hartree

19
positions, forces
C 1.993 -2.069 -5.537 0.1879 0.1824 -0.1891
O 2.490 -3.519 -3.927 0.0351 -0.1727 0.2843
C 1.098 -3.084 -1.619 -0.0104 -0.0051 -0.0020
N -0.772 -1.519 -1.525 0.0510 -0.0167 -0.0362
C -2.096 -1.022 0.772 -0.0181 -0.2665 -0.0664
C -1.192 0.655 2.252 0.0016 0.1916 0.1028
C -2.620 2.952 2.683 0.0789 -0.0886 -0.0065
C -1.055 4.466 4.073 -0.1431 0.1265 0.0094
C 0.972 3.398 4.296 0.1567 -0.1190 0.0054
O 1.261 0.800 3.260 -0.0678 0.0667 -0.0073
H 3.517 -2.277 -7.229 -0.0313 -0.0078 0.0257
H 0.491 -2.191 -6.270 -0.2217 -0.0187 -0.1064
H 2.371 -0.120 -5.363 0.0005 0.0344 0.0261
H 1.744 -4.365 0.010 -0.0078 0.0199 -0.0275
H -3.934 -1.978 0.601 -0.0094 0.0405 0.0026
H -1.564 -3.256 2.122 -0.0030 0.0397 -0.0184
H -4.476 3.153 2.715 -0.0816 0.0035 -0.0179
H -1.724 6.357 4.832 0.0207 -0.0277 -0.0096
H 2.594 3.972 5.060 0.0619 0.0175 0.0311